Computed acidities (gas phase, 298.15 K, machine-learned potential, ±0.02 eV)

CSCSCCCO:

{"ion_formed": "CSCSCCC[O-]", "atom": "O", "deprotonation_enthalpy_ev": 15.839}

CC(=O)C=C(O)C(C)(C)C:

{"ion_formed": "CC(=O)C=C([O-])C(C)(C)C", "atom": "O", "deprotonation_enthalpy_ev": 14.914}